Proton affinities, calculated (gas phase, 298.15 K, ±0.5 kcal/mol)

CS(=O)(=O)C1CCCC1C(F)(F)F

ion formed,atom,proton affinity (kcal/mol)
CS(=O)(=[OH+])C1CCCC1C(F)(F)F,O,194.8

CS(=O)(=O)C1CCCC1C1CC1

ion formed,atom,proton affinity (kcal/mol)
CS(=O)(=[OH+])C1CCCC1C1CC1,O,204.6

CS(=O)(=O)C1CCCC1C=O

ion formed,atom,proton affinity (kcal/mol)
CS(=O)(=[OH+])C1CCCC1C=O,O,206.5

CS(=O)(=O)C1CCCC1CO

ion formed,atom,proton affinity (kcal/mol)
CS(=O)(=[OH+])C1CCCC1CO,O,211.3

CS(=O)(=O)C1CCCC1Cl

ion formed,atom,proton affinity (kcal/mol)
CS(=O)(=[OH+])C1CCCC1Cl,O,197.2

CS(=O)(=O)C1CCCC1F

ion formed,atom,proton affinity (kcal/mol)
CS(=O)(=[OH+])C1CCCC1F,O,197.6